**Geometry, computed (isolated molecules, Å, at the energy minimum)**

NCN[C@H](OC(F)(F)F)n1cnc(Cc2cc(CN)ccc2Cl)c1, C14H17ClF3N5O

Rotational constants (GHz): 0.411, 0.095, 0.092

41
C14H17ClF3N5O
F -6.089 0.867 2.104
N -0.796 1.484 -0.353
C 0.819 -0.383 -2.276
H 3.774 1.966 -3.856
F -4.711 1.386 3.677
C -1.151 0.274 -0.923
C 4.018 1.605 -2.856
F -4.382 2.117 1.689
O -4.145 -0.065 2.087
C -1.921 -0.451 -0.061
H -0.388 -1.340 2.084
C -0.661 -0.102 -2.285
C -2.725 -0.008 2.278
H 3.077 -2.844 -1.645
C -0.960 -1.491 2.998
H -2.486 0.765 3.010
H -2.961 -1.615 3.445
H -0.831 -2.529 3.304
H 5.736 0.674 -3.458
C -1.351 1.482 0.830
C 3.107 0.434 -2.534
Cl 0.280 -2.950 -1.541
N -2.048 0.334 1.068
N -2.369 -1.336 2.673
H 5.735 1.076 -1.881
H 3.776 2.422 -2.174
C 1.343 -1.632 -1.936
H -2.367 -1.426 -0.125
N 5.452 1.387 -2.800
C 3.588 -0.826 -2.203
C -4.815 1.061 2.381
H 1.335 1.612 -2.810
H -1.209 -0.973 -2.639
C 1.727 0.631 -2.566
H -0.607 -0.873 4.931
N -0.491 -0.527 3.989
C 2.709 -1.862 -1.903
H 0.488 -0.319 3.859
H 4.653 -1.015 -2.174
H -0.857 0.722 -2.970
H -1.294 2.271 1.561

O=C(O/C=C/Br)c1nnns1, C4H2BrN3O2S

Rotational constants (GHz): 3.202, 0.200, 0.188

13
C4H2BrN3O2S
H 1.204 -2.820 -0.806
C 0.093 1.521 0.805
N 0.792 3.381 2.098
C 0.222 -2.660 -1.219
O 0.095 -0.565 -0.240
C -0.480 -1.554 -1.021
H -1.464 -1.345 -1.410
Br -0.464 -4.055 -2.258
N 1.289 1.353 1.310
O -1.728 0.758 -0.484
C -0.630 0.543 -0.046
S -0.583 3.012 1.231
N 1.655 2.431 2.040

O=C(O/C=C\Br)c1nnns1, C4H2BrN3O2S

Rotational constants (GHz): 1.484, 0.338, 0.275

13
C4H2BrN3O2S
O -0.492 1.943 0.474
N 2.362 0.291 -2.911
S 1.491 -0.592 -1.798
C -0.057 0.935 0.008
H -1.577 0.487 1.909
O -0.338 -0.322 0.436
C -1.526 -1.634 1.971
N 2.178 1.553 -2.756
C -1.201 -0.438 1.501
C 0.885 0.844 -1.137
H -2.199 -1.740 2.804
N 1.343 1.904 -1.755
Br -0.869 -3.231 1.254

CO/C(COC(F)(F)F)=N/CN, C5H9F3N2O2

Rotational constants (GHz): 1.362, 0.563, 0.449

21
C5H9F3N2O2
C -2.590 1.186 -1.408
H 2.112 0.974 -0.257
H -3.599 1.500 -1.166
H 2.125 1.346 -1.842
H -2.584 0.525 -2.272
C -0.872 -0.001 -0.347
N -0.165 0.159 -1.382
C 1.188 -0.397 -1.419
H -1.348 -0.670 1.623
F 0.245 -0.703 3.580
H 1.329 -0.808 -2.416
H -0.269 -1.767 0.724
N 2.221 0.584 -1.184
F 2.169 0.066 2.987
O 0.632 -0.061 1.484
H -1.956 2.044 -1.619
C -0.515 -0.726 0.928
C 1.133 -0.642 2.584
F 1.539 -1.896 2.356
H 1.326 -1.209 -0.702
O -2.120 0.495 -0.251

CC(=O)N/C(=C(/C)F)c1ccc(C)c2cc(NC(C)=O)nnc12, C16H17FN4O2

Rotational constants (GHz): 0.404, 0.159, 0.138

40
C16H17FN4O2
N 0.869 1.411 1.032
H -3.317 0.939 -4.195
N 0.415 1.103 -0.146
H -3.121 0.795 -2.441
C -1.910 -2.880 1.690
H 4.034 -0.296 -3.111
H 2.204 2.355 5.226
C -2.797 1.336 -3.324
C -0.201 -0.503 2.029
C -1.538 -1.985 0.547
F -0.867 1.991 -4.520
H -2.550 -3.690 1.345
H 1.365 1.400 6.469
H 1.711 1.963 3.103
H -2.612 -3.073 -0.921
C -1.978 -2.218 -0.729
C -0.347 -0.006 -0.314
C -0.700 -0.848 0.766
C 1.936 1.351 5.547
C 1.125 0.597 4.522
H 3.655 1.081 -2.071
H -3.073 2.386 -3.220
O 1.805 -1.121 -2.128
N 1.176 1.125 3.260
H -2.444 -2.331 2.466
C 1.970 -0.050 -2.678
C 3.339 0.521 -2.951
O 0.499 -0.406 4.803
C -0.416 0.567 -2.771
C -0.802 -0.297 -1.637
N 0.941 0.760 -3.071
H 2.847 0.789 5.743
C -1.330 1.225 -3.495
C 0.583 0.627 2.100
H -1.025 -3.318 2.152
H -1.948 -1.635 -2.812
C -1.610 -1.386 -1.816
H 1.170 1.610 -3.554
H -0.408 -1.079 2.915
H 3.350 1.191 -3.809